Computed acidities of C[Si](C)(C)C(O)CC(=O)Cc1ccc(Cl)cc1 (gas phase, 298.15 K, from a machine-learned potential, ±0.03 eV):

ion formed	atom	deprotonation enthalpy (eV)
C[Si](C)(C)C(O)CC(=O)[CH-]c1ccc(Cl)cc1	C	14.504
C[Si](C)(C)C(O)[CH-]C(=O)Cc1ccc(Cl)cc1	C	15.013
C[Si](C)(C)C([O-])CC(=O)Cc1ccc(Cl)cc1	O	15.367